**Deprotonation enthalpies of CS(=O)(=O)c1cc(C#Cc2cnnnc2)c(O)nn1, computed (isolated molecules, 298.15 K, ±3 kJ/mol)**

ion formed: atom | deprotonation enthalpy (kJ/mol)
CS(=O)(=O)c1cc(C#Cc2cnnnc2)c([O-])nn1: O | 1303.7
[CH2-]S(=O)(=O)c1cc(C#Cc2cnnnc2)c(O)nn1: C | 1469.7